# Bond strengths of c1ccc(-c2cocc2-c2ccccc2)cc1 (computed, gas phase, 298.15 K, ±0.6 kcal/mol)

bond	radicals formed	bond dissociation enthalpy (kcal/mol)
C-H	[c]1cccc(-c2cocc2-c2ccccc2)c1 + hydrogen atom ([H])	112.6
C-H	[c]1ccc(-c2cocc2-c2ccccc2)cc1 + hydrogen atom ([H])	112.9
C-H	[c]1ccccc1-c1cocc1-c1ccccc1 + hydrogen atom ([H])	112.9
C-H	[c]1occ(-c2ccccc2)c1-c1ccccc1 + hydrogen atom ([H])	119.8
C-C	phenyl radical ([c]1ccccc1) + [c]1cocc1-c1ccccc1	124.8